**Computed tautomers (gas phase, 298.15 K, from a machine-learned potential, ±3 kJ/mol)**

{"tautomer_a": "CSc1cccc(C(=O)NCC(=O)O)c1", "tautomer_b": "CSc1cccc(C(=O)NC=C(O)O)c1", "delta_h_a_to_b_kj_per_mol": 83, "delta_g_a_to_b_kj_per_mol": 87, "b_at_equilibrium": "<1"}
{"tautomer_a": "CSc1cccc(C(=O)NCC(=O)O)c1", "tautomer_b": "CSc1cccc(C(O)=NCC(=O)O)c1", "delta_h_a_to_b_kj_per_mol": 55, "delta_g_a_to_b_kj_per_mol": 59, "b_at_equilibrium": "<1"}
{"tautomer_a": "CSc1cccc(C(=O)NCC(=O)O)c1", "tautomer_b": "CSc1cccc(C(O)=NC=C(O)O)c1", "delta_h_a_to_b_kj_per_mol": 132, "delta_g_a_to_b_kj_per_mol": 133, "b_at_equilibrium": "<1"}
{"tautomer_a": "CSc1cccc(C(=O)NCC(C)(C)C)c1", "tautomer_b": "CSc1cccc(C(O)=NCC(C)(C)C)c1", "delta_h_a_to_b_kj_per_mol": 56, "delta_g_a_to_b_kj_per_mol": 55, "b_at_equilibrium": "<1"}
{"tautomer_a": "CSc1cccc(C(=O)NCC(C)=O)c1", "tautomer_b": "CSc1cccc(C(=O)NC=C(C)O)c1", "delta_h_a_to_b_kj_per_mol": 30, "delta_g_a_to_b_kj_per_mol": 36, "b_at_equilibrium": "<1"}
{"tautomer_a": "CSc1cccc(C(=O)NCC(C)=O)c1", "tautomer_b": "CSc1cccc(C(O)=NCC(C)=O)c1", "delta_h_a_to_b_kj_per_mol": 56, "delta_g_a_to_b_kj_per_mol": 62, "b_at_equilibrium": "<1"}
{"tautomer_a": "CSc1cccc(C(=O)NCC(C)=O)c1", "tautomer_b": "C=C(O)CNC(=O)c1cccc(SC)c1", "delta_h_a_to_b_kj_per_mol": 44, "delta_g_a_to_b_kj_per_mol": 51, "b_at_equilibrium": "<1"}
{"tautomer_a": "CSc1cccc(C(=O)NCC(C)=O)c1", "tautomer_b": "C=C(O)CN=C(O)c1cccc(SC)c1", "delta_h_a_to_b_kj_per_mol": 110, "delta_g_a_to_b_kj_per_mol": 116, "b_at_equilibrium": "<1"}
{"tautomer_a": "CSc1cccc(C(=O)NCC(N)=O)c1", "tautomer_b": "CSc1cccc(C(O)=NCC(=N)O)c1", "delta_h_a_to_b_kj_per_mol": 108, "delta_g_a_to_b_kj_per_mol": 106, "b_at_equilibrium": "<1"}
{"tautomer_a": "CSc1cccc(C(=O)NCC(N)=O)c1", "tautomer_b": "CSc1cccc(C(O)=NCC(N)=O)c1", "delta_h_a_to_b_kj_per_mol": 49, "delta_g_a_to_b_kj_per_mol": 50, "b_at_equilibrium": "<1"}
{"tautomer_a": "CSc1cccc(C(=O)NCC(N)=O)c1", "tautomer_b": "CSc1cccc(C(=O)NC=C(N)O)c1", "delta_h_a_to_b_kj_per_mol": 84, "delta_g_a_to_b_kj_per_mol": 85, "b_at_equilibrium": "<1"}
{"tautomer_a": "CSc1cccc(C(=O)NCC(N)=O)c1", "tautomer_b": "CSc1cccc(C(=O)NCC(=N)O)c1", "delta_h_a_to_b_kj_per_mol": 50, "delta_g_a_to_b_kj_per_mol": 53, "b_at_equilibrium": "<1"}